Heats of reaction, calculated (isolated molecules, 298.15 K, ±3 kJ/mol)

reaction                                                             heat of reaction (kJ/mol)
OCc1cccc(S)c1 = O=Cc1cccc(S)c1 + [H][H]                              59
C=CCC(OC)(OC)c1ccc(C#N)cc1 + BrBr = COC(CC(Br)CBr)(OC)c1ccc(C#N)cc1  -112
COc1cc2ccc(S)cc2o1 + ClCl = COc1cc2ccc(S)c(Cl)c2o1 + Cl              -116